Vibrations (computed, isolated molecules, harmonic)

CO/C=C\N(C)CCl, C5H10ClNO:

Vibrational wavenumbers, cm⁻¹: 43, 72, 104, 162, 179, 198, 238, 313, 360, 413, 459, 572, 619, 750, 757, 860, 897, 961, 1026, 1088, 1143, 1148, 1171, 1185, 1223, 1279, 1312, 1345, 1394, 1434, 1462, 1482, 1496, 1499, 1509, 1513, 1523, 1738, 3018, 3019, 3091, 3103, 3130, 3141, 3154, 3157, 3212, 3230
Zero-point energy: 94.6 kcal/mol
Entropy at 298.15 K (vibrations below 60 cm^-1 counted as 60): 406.4 J/(mol K)
Rotational constants (GHz): 2.192, 1.321, 0.923

CO/C=C/N(C)C[N+](=O)[O-], C5H10N2O3:

Vibrational wavenumbers, cm⁻¹: 34, 59, 64, 158, 183, 218, 246, 279, 293, 306, 370, 431, 460, 536, 561, 612, 702, 792, 869, 915, 927, 989, 1033, 1123, 1154, 1184, 1202, 1244, 1252, 1310, 1341, 1353, 1394, 1400, 1411, 1458, 1479, 1484, 1492, 1503, 1518, 1533, 1619, 1725, 3010, 3020, 3074, 3094, 3094, 3131, 3159, 3162, 3205, 3231
Zero-point energy: 102.1 kcal/mol
Entropy at 298.15 K (vibrations below 60 cm^-1 counted as 60): 431.2 J/(mol K)
Rotational constants (GHz): 2.264, 0.710, 0.628

CO/C=C/N(C)Cc1ccc(OC)cc1, C12H17NO2:

Vibrational wavenumbers, cm⁻¹: 28, 34, 48, 85, 94, 132, 168, 188, 249, 262, 263, 277, 302, 314, 318, 360, 374, 424, 436, 467, 511, 538, 551, 644, 666, 723, 775, 802, 828, 836, 860, 902, 929, 953, 977, 988, 999, 1031, 1081, 1086, 1125, 1150, 1183, 1183, 1184, 1191, 1212, 1224, 1238, 1242, 1270, 1288, 1316, 1332, 1344, 1365, 1375, 1406, 1450, 1458, 1477, 1480, 1498, 1502, 1503, 1507, 1516, 1518, 1519, 1556, 1631, 1664, 1709, 2949, 2954, 3007, 3021, 3055, 3068, 3084, 3088, 3136, 3152, 3157, 3173, 3185, 3198, 3206, 3219, 3235
Zero-point energy: 171.6 kcal/mol
Entropy at 298.15 K (vibrations below 60 cm^-1 counted as 60): 517.3 J/(mol K)
Rotational constants (GHz): 2.113, 0.194, 0.191

COC/C=C/N(C)CC(F)(F)F, C7H12F3NO:

Vibrational wavenumbers, cm⁻¹: 33, 34, 61, 92, 125, 130, 188, 217, 232, 255, 298, 318, 352, 380, 399, 472, 510, 538, 549, 617, 684, 811, 839, 886, 938, 958, 967, 1002, 1107, 1117, 1150, 1156, 1162, 1184, 1194, 1214, 1265, 1300, 1304, 1317, 1331, 1379, 1411, 1422, 1428, 1463, 1475, 1477, 1493, 1495, 1499, 1520, 1530, 1714, 2982, 2993, 3012, 3061, 3066, 3088, 3089, 3124, 3137, 3139, 3158, 3186
Zero-point energy: 121.6 kcal/mol
Entropy at 298.15 K (vibrations below 60 cm^-1 counted as 60): 478.6 J/(mol K)
Rotational constants (GHz): 1.487, 0.482, 0.415

COC/C=C\N(C)CC(F)(F)F, C7H12F3NO:

Vibrational wavenumbers, cm⁻¹: 28, 39, 59, 69, 114, 131, 209, 218, 242, 254, 295, 334, 346, 410, 440, 463, 538, 540, 599, 656, 730, 742, 840, 852, 922, 947, 964, 982, 1071, 1122, 1137, 1154, 1162, 1184, 1194, 1217, 1271, 1304, 1311, 1327, 1331, 1388, 1426, 1439, 1465, 1468, 1475, 1489, 1497, 1510, 1513, 1521, 1544, 1698, 2996, 3014, 3026, 3059, 3062, 3096, 3121, 3128, 3138, 3142, 3157, 3185
Zero-point energy: 122.0 kcal/mol
Entropy at 298.15 K (vibrations below 60 cm^-1 counted as 60): 478.1 J/(mol K)
Rotational constants (GHz): 2.348, 0.394, 0.381

COC/C=C\N(C)CC(F)F, C7H13F2NO:

Vibrational wavenumbers, cm⁻¹: 29, 58, 86, 95, 126, 136, 181, 204, 229, 255, 272, 305, 392, 424, 460, 510, 563, 575, 686, 722, 877, 891, 960, 972, 992, 1068, 1080, 1105, 1116, 1148, 1153, 1155, 1187, 1210, 1224, 1264, 1286, 1333, 1345, 1394, 1396, 1406, 1449, 1458, 1472, 1482, 1495, 1497, 1502, 1514, 1527, 1541, 1696, 2977, 2990, 3024, 3025, 3046, 3082, 3102, 3136, 3144, 3153, 3160, 3173, 3199
Zero-point energy: 126.8 kcal/mol
Entropy at 298.15 K (vibrations below 60 cm^-1 counted as 60): 465.0 J/(mol K)
Rotational constants (GHz): 1.276, 0.905, 0.588